Electron affinities of radicals (calculated, gas phase, 298.15 K, ±1.9 kJ/mol):

radical: anion | electron affinity (kJ/mol)
- [NH]C(CC=O)CC=O: [NH-]C(CC=O)CC=O | 151.6
- NC([CH]C=O)CC=O: NC([CH-]C=O)CC=O | 220.4